Heats of reaction, calculated (gas phase, 298.15 K, ±0.7 kcal/mol):

reaction                                                                                                               ΔH (kcal/mol)  Gibbs energy of reaction (kcal/mol)
CC(=O)OCC(C#N)CO + ClCl (chlorine) ⇌ N#CC(CO)COC(=O)CCl + Cl (hydrogen chloride)                                       -21.7          -20.6
CC(=O)OCC(C#N)CO ⇌ CC(=O)OCC(C#N)C=O + [H][H] (hydrogen)                                                               23.4           13.7
CC(=O)OCC(C#N)CO + ClCl (chlorine) ⇌ CC(=O)OC(Cl)C(C#N)CO + Cl (hydrogen chloride)                                     -26.5          -26.7
CC(=O)OCC(C#N)CO + O (water) ⇌ CC(=O)OCC(CO)C(N)=O                                                                     -19.3          -7.7
CC(=O)OCC(C#N)CO + C (methane) ⇌ C#N (hydrogen cyanide) + CC(=O)OCC(C)CO                                               7.7            7.4
CC(=O)OCC(C#N)CO + C (methane) ⇌ CCOC(C)=O (ethyl acetate) + N#CCCO                                                    4.6            1.1
CC(=O)OCC(C#N)CO ⇌ C=C(C#N)COC(C)=O + O (water)                                                                        11.1           -0.9
CC(=O)OCC(C#N)CO + O (water) ⇌ CC(=O)O (acetic acid) + N#CC(CO)CO                                                      5.6            3.8
FCC=Cc1cccc(Br)c1 + C=CC=C (1,3-butadiene) ⇌ FCC1CC=CCC1c1cccc(Br)c1                                                   -38.9          -23.3
FCC=Cc1cccc(Br)c1 + Cl (hydrogen chloride) ⇌ FCC(Cl)Cc1cccc(Br)c1                                                      -13.9          -2.2
FCC=Cc1cccc(Br)c1 + ClCl (chlorine) ⇌ FC(Cl)C=Cc1cccc(Br)c1 + Cl (hydrogen chloride)                                   -30.7          -29.9
FCC=Cc1cccc(Br)c1 + BrBr (bromine) ⇌ FCC(Br)C(Br)c1cccc(Br)c1                                                          -25.2          -12.8
FCC=Cc1cccc(Br)c1 + Cl (hydrogen chloride) ⇌ FCCC(Cl)c1cccc(Br)c1                                                      -13.4          -2.3
FCC=Cc1cccc(Br)c1 + O[N+](=O)[O-] (nitric acid) ⇌ O=[N+]([O-])c1c(Br)cccc1C=CCF + O (water)                            -22.0          -20.7
FCC=Cc1cccc(Br)c1 + Br (hydrogen bromide) ⇌ FCCC(Br)c1cccc(Br)c1                                                       -15.6          -4.2
FCC=Cc1cccc(Br)c1 + C (methane) ⇌ C=Cc1cccc(Br)c1 + CCF                                                                3.1            1.1
O=[N+]([O-])c1cccnc1 (3-nitropyridine) + O[N+](=O)[O-] (nitric acid) ⇌ O=[N+]([O-])c1cccnc1[N+](=O)[O-] + O (water)    -19.2          -17.8
O=[N+]([O-])c1cccnc1 (3-nitropyridine) + ClCl (chlorine) ⇌ O=[N+]([O-])c1cncc(Cl)c1 + Cl (hydrogen chloride)           -27.0          -26.5
O=[N+]([O-])c1cccnc1 (3-nitropyridine) + ClCl (chlorine) ⇌ O=[N+]([O-])c1cnccc1Cl + Cl (hydrogen chloride)             -22.5          -22.0
O=[N+]([O-])c1cccnc1 (3-nitropyridine) + O[N+](=O)[O-] (nitric acid) ⇌ O=[N+]([O-])c1ccc([N+](=O)[O-])nc1 + O (water)  -25.6          -24.4
O=[N+]([O-])c1cccnc1 (3-nitropyridine) + 3 [H][H] (hydrogen) ⇌ Nc1cccnc1 (3-aminopyridine) + 2 O (water)               -111.2         -107.9